Isomers (computed, gas phase, 298.15 K):

C16H27NO3Si (±0.013 eV)

isomer: ΔH relative to the lowest isomer listed (eV)
C[C@]1(O)CCCO[C@H](Oc2cc([Si](C)(C)C)ccn2)CC1: 0.000
C[C@]1(O)CCCO[C@@H](Oc2cc([Si](C)(C)C)ccn2)CC1: 0.022

C8H13NO (±0.02 eV)

CC[C@H]1CCC=C1C(N)=O: 0.000
CC(=O)N[C@@H]1[C@H]2CCC[C@H]21: 0.596
CC/C(=C\C(N)=O)C1CC1: 1.002
CC(=O)N/C=C(/C)C1CC1: 1.019
C=C[C@H]1CC[C@@H]1NC(C)=O: 1.087
CCC1=C[C@H](NC(C)=O)C1: 1.130
COC[C@H]1CC[C@@H]1CC#N: 1.705
CC(=O)/C(=C\CN)C1CC1: 1.857
NCC1=CCC[C@H]1[C@@H]1CO1: 2.009
CN(C)/C=C(/C=O)C1CC1: 2.203
NC/C=C(\C1CC1)[C@H]1CO1: 3.147
CN(C)[C@H]1C=C([C@H]2CO2)C1: 3.503

C12H13ClN6O (±0.013 eV)

N#COc1nnc(Cl)n1C[C@H]1C[C@@]2(C#N)CCC[C@H]2N1: 0.000
N#COc1nnc(Cl)n1C[C@H]1C[C@]2(C#N)CCC[C@@H]2N1: 0.049
N#COc1nnc(Cl)n1C[C@H]1C[C@@]2(C#N)CCC[C@@H]2N1: 0.367
N#COc1nnc(Cl)n1C[C@H]1C[C@]2(C#N)CCC[C@H]2N1: 0.383

C10H16F3NO (±0.011 eV)

FC(F)(F)O[C@H]1CCCC[C@H]2CNC[C@@H]21: 0.000
FC(F)(F)O[C@H]1CCCC[C@@H]2CNC[C@@H]21: 0.040
FC(F)(F)O[C@H]1CCCC[C@H]2CNC[C@H]21: 0.044
FC(F)(F)O[C@H]1CCCC[C@@H]2CNC[C@H]21: 0.057

C8H10ClN5O2 (±0.03 eV)

NC(=O)CCCC(=O)Nc1cnnnc1Cl: 0.000
N[C@H]1C[C@]2(C(=O)n3cnnn3)O[C@H](Cl)C[C@H]12: 1.546

C12H14FO2P (±0.03 eV)

CP(C)[C@H]1COC(=O)[C@@H]1c1ccc(F)cc1: 0.000
CP(C)CC(=O)/C=C(\O)c1ccc(F)cc1: 0.144
CP(C)/C=C/C(=O)OCc1ccc(F)cc1: 0.636

C14H18N4O4 (±0.014 eV)

CC(=O)[C@H]1Cc2nccnc2[C@@]1(CCO)NC(=O)C/C=N\O: 0.000
CC(=O)[C@H]1Cc2nccnc2[C@]1(CCO)NC(=O)C/C=N\O: 0.068
CC(=O)[C@H]1Cc2nccnc2[C@@]1(CCO)NC(=O)C/C=N/O: 0.075
CC(=O)[C@H]1Cc2nccnc2[C@]1(CCO)NC(=O)C/C=N/O: 0.164

C10H10O3 (±0.02 eV)

O=CCCc1cccc(C(=O)O)c1: 0.000
CCOC(=O)c1cccc(C=O)c1: 0.264
O=C(O)C/C=C/c1cccc(O)c1: 0.315
O=C(O)/C=C/OCc1ccccc1: 0.743
CC(=O)c1ccc(C=O)cc1CO: 0.760
O=C(CCO)C(=O)c1ccccc1: 0.917
COc1ccc(C(=O)CC=O)cc1: 1.230
CC(=O)Oc1ccc([C@H]2CO2)cc1: 1.453
COC(=O)/C=C/C=C/c1ccco1: 1.698
COC(=O)[C@H]1C=C(c2ccco2)C1: 2.294
C#CC/C(=C\C=C)C(=O)OC(C)=O: 2.765
COC(=O)[C@@H]1[C@H]2[C@H](c3ccco3)[C@@H]12: 3.129